Geometry and vibrations (computed, isolated molecules, Å, at the energy minimum)

CC(C)[C@H]1CC[C@H](C(C)C)C1/C=C/c1nncc(OC(F)(F)F)n1, C17H24F3N3O:

Frequencies (harmonic, cm-1): 11, 27, 32, 48, 48, 66, 75, 84, 106, 114, 123, 179, 189, 191, 210, 224, 229, 246, 251, 263, 273, 291, 312, 330, 346, 360, 394, 397, 411, 427, 446, 459, 471, 505, 535, 551, 585, 623, 638, 652, 680, 692, 731, 798, 798, 839, 854, 876, 894, 903, 905, 920, 921, 930, 931, 965, 972, 982, 995, 1007, 1013, 1023, 1024, 1041, 1064, 1094, 1099, 1104, 1112, 1162, 1167, 1178, 1180, 1202, 1208, 1214, 1230, 1235, 1250, 1264, 1272, 1289, 1299, 1306, 1317, 1323, 1328, 1342, 1346, 1350, 1354, 1358, 1370, 1393, 1402, 1404, 1405, 1407, 1420, 1422, 1449, 1492, 1493, 1494, 1498, 1500, 1508, 1510, 1511, 1518, 1519, 1579, 1606, 1700, 2981, 2990, 3006, 3016, 3020, 3025, 3027, 3028, 3029, 3030, 3057, 3095, 3097, 3099, 3100, 3102, 3103, 3115, 3118, 3118, 3120, 3154, 3177, 3220
Zero-point energy: 249.4 kcal/mol
Entropy at 298.15 K (vibrations below 60 cm^-1 counted as 60): 683.4 J/(mol K)
Rotational constants (GHz): 0.356, 0.103, 0.095

48
CC(C)[C@H]1CC[C@H](C(C)C)C1/C=C/c1nncc(OC(F)(F)F)n1
H -3.4556 -0.1246 -2.3513
H -0.3291 -3.8178 -0.9274
H -1.1171 -0.7181 -2.7595
C 4.3175 -1.7454 4.3173
C -0.2414 -2.8089 -1.3306
C -0.3541 0.2875 -1.0261
H -1.9488 1.6092 -3.1650
H -2.8335 2.4253 -1.8803
C -0.3105 3.9552 -2.4320
C -1.4162 -0.6203 -1.7074
N 2.0502 -0.8855 3.0722
C 0.9190 -0.8556 5.1502
H 1.7657 -0.4287 0.6019
C -2.1438 1.6088 -2.0882
H -1.0156 2.2491 -0.3708
C -2.6771 0.2407 -1.6834
N -0.2420 -0.2565 3.2716
C 0.8250 -0.2709 1.1147
H -1.1961 0.2134 1.0184
C -2.6956 -2.7877 -1.7892
C -0.2840 0.0687 0.4480
C -1.5404 -2.0327 -1.1401
H 1.9450 1.7932 -0.9430
H 1.2691 3.2820 -0.2899
H 0.6313 0.1007 -1.4564
H 0.4991 2.0491 -2.9772
H -2.7401 -3.8121 -1.4193
F 4.7815 -0.6705 3.7040
H 0.9249 -1.0087 6.2185
H -1.7444 -1.9559 -0.0669
N -0.2061 -0.4524 4.5884
C 2.0516 -1.0695 4.3589
H 0.5986 -2.3233 -0.8366
H -0.6123 4.4998 -1.5347
O 3.1700 -1.4871 5.0187
C 0.8658 -0.4749 2.5611
H -0.0073 -2.8939 -2.3943
C 0.2393 2.5836 -2.0552
C -0.8149 1.7509 -1.3262
C 1.5007 2.7497 -1.2148
F 4.1529 -2.7095 3.4280
F 5.2081 -2.1404 5.2079
H 0.4488 4.5486 -2.9416
H 2.2512 3.3273 -1.7545
H -3.0935 0.2717 -0.6717
H -2.5638 -2.8296 -2.8730
H -3.6553 -2.3158 -1.5849
H -1.1764 3.8819 -3.0881

CC(C)[C@H]1CC[C@H](C)[C@H]([C@@](C)(CCl)C(C)(C)C)[C@H]1C=O, C18H33ClO:

Frequencies (harmonic, cm-1): 35, 46, 79, 80, 93, 110, 128, 136, 161, 174, 192, 199, 223, 231, 239, 245, 246, 258, 271, 287, 294, 315, 316, 320, 343, 354, 370, 382, 392, 405, 408, 432, 444, 455, 473, 501, 533, 551, 598, 642, 693, 719, 768, 773, 816, 846, 859, 875, 886, 918, 932, 938, 943, 952, 957, 960, 964, 974, 977, 984, 1022, 1030, 1043, 1049, 1058, 1072, 1100, 1116, 1123, 1144, 1154, 1172, 1187, 1189, 1200, 1223, 1236, 1251, 1257, 1264, 1282, 1289, 1299, 1311, 1331, 1342, 1346, 1359, 1362, 1370, 1386, 1394, 1401, 1402, 1405, 1410, 1412, 1420, 1421, 1430, 1433, 1438, 1485, 1488, 1492, 1493, 1497, 1501, 1504, 1505, 1510, 1511, 1515, 1518, 1520, 1522, 1522, 1527, 1539, 1769, 2919, 3012, 3023, 3025, 3028, 3031, 3035, 3043, 3043, 3043, 3046, 3050, 3053, 3067, 3074, 3095, 3099, 3101, 3101, 3107, 3108, 3109, 3116, 3121, 3124, 3126, 3126, 3130, 3138, 3143, 3144, 3163, 3194
Zero-point energy: 303.0 kcal/mol
Entropy at 298.15 K (vibrations below 60 cm^-1 counted as 60): 640.1 J/(mol K)
Rotational constants (GHz): 0.463, 0.236, 0.207

53
CC(C)[C@H]1CC[C@H](C)[C@H]([C@@](C)(CCl)C(C)(C)C)[C@H]1C=O
C -1.8581 1.8146 1.6595
H -4.2984 -1.1860 1.8569
H 1.1997 -3.0019 -0.7309
H 1.5266 3.1388 -1.7294
H 2.3733 -1.5716 -2.3874
C -0.3821 -0.0192 2.1773
C -1.3171 0.5011 1.0702
C 2.2270 -2.6818 -0.5587
H -4.1063 0.5592 1.8630
C 1.3296 2.4520 0.8992
C 0.2674 -0.3821 -0.8011
H -1.0423 2.4916 1.8745
H 0.1024 -1.2526 -0.1731
H 2.3536 -2.5256 0.5154
H -1.3874 -2.3149 0.1382
H 0.8493 2.6778 1.8484
H -1.5800 -2.2565 1.8939
H 2.0537 1.6624 1.0831
C -2.0551 -2.0175 0.9437
C 0.3385 2.1360 -0.2306
C 4.0913 -1.1608 -1.1964
H 3.1093 1.4772 -1.2451
C 2.1697 1.0785 -1.6294
C -0.5182 0.8300 -0.2324
O -0.7666 -0.1031 -2.9814
C -3.2213 -0.3930 -0.4916
H -2.9422 -2.6460 0.8578
C 1.0804 2.1561 -1.5681
H 0.3195 0.7480 2.4948
C 2.5912 -1.4139 -1.3260
H -0.3772 2.9604 -0.2501
H -4.0794 -1.0677 -0.5045
H -0.9502 -0.3302 3.0544
H -3.1429 -0.4508 2.9560
H -3.5877 0.6165 -0.6524
H 0.3573 1.9949 -2.3674
H -1.2717 1.0649 -0.9864
C -0.1778 -0.7970 -2.1861
H 0.0976 -1.8296 -2.4687
C 1.8051 -0.1849 -0.8373
C -3.5678 -0.3827 1.9532
C -2.5037 -0.5476 0.8550
H 2.1005 -0.0478 0.2064
H 0.1997 -0.8766 1.8437
H 4.4183 -0.3188 -1.8030
H -2.5876 -0.6605 -1.3334
H 2.3529 0.8096 -2.6735
H 4.6560 -2.0385 -1.5100
Cl -2.9719 2.7666 0.6222
H 1.8907 3.3440 0.6139
H 4.3513 -0.9500 -0.1564
H -2.3978 1.6333 2.5822
H 2.8786 -3.5044 -0.8524

CC(C)[C@H]1CC[C@H](/C=C(/O)[C@H]2OCCC[C@@H]2C)C1, C16H28O2:

Frequencies (harmonic, cm-1): 16, 35, 45, 67, 82, 108, 125, 167, 179, 190, 207, 232, 234, 247, 288, 290, 320, 340, 350, 362, 379, 392, 430, 440, 452, 474, 476, 501, 571, 578, 618, 620, 654, 795, 839, 845, 862, 870, 893, 897, 904, 914, 930, 933, 946, 963, 968, 979, 997, 1014, 1018, 1023, 1060, 1079, 1095, 1114, 1116, 1126, 1142, 1160, 1170, 1178, 1190, 1200, 1219, 1229, 1239, 1258, 1266, 1282, 1289, 1296, 1300, 1317, 1320, 1329, 1332, 1333, 1348, 1353, 1358, 1376, 1382, 1387, 1396, 1397, 1404, 1412, 1414, 1420, 1444, 1484, 1491, 1492, 1493, 1495, 1500, 1502, 1506, 1509, 1511, 1511, 1518, 1758, 2988, 2989, 3003, 3005, 3007, 3014, 3025, 3025, 3027, 3028, 3033, 3038, 3042, 3048, 3073, 3089, 3089, 3095, 3096, 3098, 3099, 3100, 3110, 3114, 3116, 3127, 3142, 3768
Zero-point energy: 263.0 kcal/mol
Entropy at 298.15 K (vibrations below 60 cm^-1 counted as 60): 582.6 J/(mol K)
Rotational constants (GHz): 0.777, 0.174, 0.171

46
CC(C)[C@H]1CC[C@H](/C=C(/O)[C@H]2OCCC[C@@H]2C)C1
H -1.3616 -3.0563 -2.4285
H 1.1259 2.2166 2.8368
C -1.0432 -0.3931 -2.0734
C -1.7011 -1.3863 -1.1565
H 1.5536 4.9750 1.5997
H 2.3702 0.3723 1.6379
H 3.7140 3.7467 2.3063
C -3.8931 -2.1140 -0.6141
H 0.8859 -2.3258 -1.6675
H 0.3074 1.0825 -2.5699
C 1.7195 2.9193 2.2390
H 0.4582 -2.6966 0.0050
C 2.1616 0.3531 -0.5047
H 3.7248 1.1480 0.8176
H -2.4317 -0.7670 -3.2910
H -0.3155 2.0289 0.8649
C 0.9826 4.2532 2.1878
H -1.5351 -1.1031 -0.1105
C 1.8623 2.3206 0.8419
H 2.9671 3.5596 3.8923
H 2.3986 3.0523 0.2266
H 0.2386 -0.1413 0.2612
H -3.7497 -1.8143 0.4316
C -0.0436 0.4371 -1.7702
H -1.8418 -3.5864 0.5306
C 0.2703 -2.9646 -1.0374
C 2.6461 1.0017 0.7849
C 0.5132 1.9956 0.1553
H 0.2841 2.7192 -0.6275
H -4.9251 -1.9099 -0.8909
H -4.1419 -4.1842 -0.1172
C 3.0761 3.0979 2.9108
H 0.8514 4.6674 3.1874
O -3.0969 -1.2860 -1.4469
C -2.0520 -3.7752 -0.5282
O -1.5311 -0.4284 -3.3538
H 2.4277 -0.6994 -0.5985
H -0.0017 4.1551 1.7313
H -3.7785 -3.8763 -1.8143
C -1.2067 -2.8222 -1.3704
H 3.5921 2.1478 3.0412
H 0.5893 -3.9975 -1.1767
C 0.6450 0.5780 -0.4531
C -3.5377 -3.5759 -0.7924
H -1.7560 -4.8060 -0.7297
H 2.5782 0.8818 -1.3670

CC(C)[C@H]1CC[C@H](/C=C(\O)[C@H]2OCCC[C@@H]2C)C1, C16H28O2:

Frequencies (harmonic, cm-1): 4, 25, 48, 69, 87, 106, 130, 159, 175, 197, 214, 218, 225, 246, 271, 297, 311, 334, 347, 382, 396, 412, 446, 484, 501, 510, 528, 553, 586, 630, 662, 675, 738, 783, 792, 820, 852, 866, 882, 891, 897, 909, 924, 929, 938, 959, 968, 974, 980, 1002, 1024, 1034, 1044, 1057, 1072, 1082, 1086, 1093, 1117, 1155, 1167, 1176, 1180, 1194, 1197, 1222, 1236, 1240, 1243, 1270, 1301, 1308, 1314, 1319, 1325, 1326, 1348, 1349, 1352, 1360, 1365, 1372, 1380, 1388, 1394, 1404, 1408, 1416, 1417, 1423, 1424, 1485, 1488, 1489, 1494, 1495, 1505, 1505, 1511, 1513, 1516, 1517, 1519, 1752, 3004, 3005, 3024, 3027, 3034, 3035, 3035, 3037, 3038, 3046, 3046, 3056, 3058, 3081, 3084, 3092, 3095, 3096, 3100, 3104, 3107, 3108, 3110, 3112, 3116, 3124, 3185, 3738
Zero-point energy: 263.6 kcal/mol
Entropy at 298.15 K (vibrations below 60 cm^-1 counted as 60): 578.1 J/(mol K)
Rotational constants (GHz): 0.860, 0.183, 0.171

46
CC(C)[C@H]1CC[C@H](/C=C(\O)[C@H]2OCCC[C@@H]2C)C1
H 0.9340 -2.4582 -0.2081
H 3.6555 0.8089 -0.5712
C 3.8899 -0.8531 1.5896
H -2.5356 -0.0545 0.1119
C -1.8977 0.9847 -1.6766
H 2.9174 -1.4706 -1.4659
H 0.0509 1.6405 -2.4693
C 0.6282 0.2515 -0.2099
H -2.6431 1.3394 -2.3871
C 2.6787 -1.2523 -0.4213
H 3.9346 -2.9139 2.1578
H -1.5391 2.6770 0.8293
O 2.7504 1.1339 -0.6604
H 3.2134 -1.8500 3.3583
H 3.6868 -3.7508 0.0124
H -0.9218 2.9163 -1.7286
H 0.6856 2.3611 -0.0029
H 0.0132 -0.6192 -0.0260
C -2.4172 0.9817 -0.2152
H -3.0924 3.7267 -0.1351
H -5.8727 1.2638 -0.4559
C 1.8960 -2.3293 1.7093
C -3.7831 1.6555 -0.0199
H -4.7621 0.7051 -1.7035
H -3.7039 3.0813 -1.6571
H 3.2962 0.0453 1.7952
H -4.8225 3.5151 -0.3720
C 2.6325 -3.7447 -0.2597
C -3.8461 3.0755 -0.5757
C 3.2796 -2.0511 2.2879
H -1.1410 1.1359 1.5724
H 2.1543 -4.6087 0.2016
O 3.9682 -1.0630 0.1785
H -1.6317 -0.0281 -1.9800
H -3.9543 1.7129 1.0606
H 2.5685 -3.8608 -1.3416
C -0.6432 1.8618 -1.6600
H -4.9092 -0.1926 -0.1928
C -1.2896 1.6365 0.6152
C 1.9368 0.0662 -0.3965
H 1.4774 -3.2433 2.1334
C 1.9528 -2.4525 0.1838
C -4.8969 0.8080 -0.6253
H 4.9130 -0.6735 1.9120
C -0.0398 1.5943 -0.2726
H 1.2292 -1.5086 1.9810

CC(C)[C@H]1CC[C@H](/C=N\O)[C@H](F)[C@H](O)[C@@H]1[N+](=O)[O-], C11H19FN2O4:

Frequencies (harmonic, cm-1): 42, 52, 60, 67, 77, 122, 144, 159, 172, 196, 214, 222, 233, 245, 250, 281, 297, 310, 331, 376, 387, 399, 425, 449, 486, 494, 509, 558, 596, 652, 675, 751, 766, 781, 812, 850, 874, 888, 913, 926, 933, 949, 957, 978, 1012, 1018, 1034, 1058, 1080, 1093, 1130, 1143, 1168, 1178, 1201, 1217, 1223, 1240, 1270, 1290, 1305, 1309, 1325, 1334, 1352, 1360, 1366, 1370, 1386, 1393, 1398, 1407, 1408, 1411, 1419, 1429, 1434, 1461, 1491, 1495, 1503, 1510, 1517, 1518, 1606, 1709, 3004, 3026, 3034, 3035, 3039, 3051, 3055, 3063, 3069, 3094, 3110, 3112, 3113, 3115, 3116, 3119, 3216, 3769, 3849
Zero-point energy: 195.0 kcal/mol
Entropy at 298.15 K (vibrations below 60 cm^-1 counted as 60): 573.9 J/(mol K)
Rotational constants (GHz): 0.653, 0.280, 0.229

37
CC(C)[C@H]1CC[C@H](/C=N\O)[C@H](F)[C@H](O)[C@@H]1[N+](=O)[O-]
O -3.3416 -0.0856 -0.3186
C -1.1738 -0.9396 -0.1523
O -1.2389 0.6798 -2.0081
H -2.1814 -0.3744 2.2581
H 0.8515 -1.8008 -1.4231
C -0.9158 -0.6375 -1.6373
H -0.6941 -2.3827 2.2452
C 0.8930 0.1865 0.7250
H 0.6713 1.8117 -0.6550
H -0.8105 -1.9402 0.0722
H 0.2236 1.1083 3.3862
H 0.6013 -1.4109 2.9574
H 2.3370 1.4399 -0.2689
O 3.6479 1.6503 -2.5323
C -0.4805 -1.5080 2.8589
H -0.8844 -1.7031 3.8515
H 2.5255 -0.2682 -1.7826
F 0.5745 -1.3144 -3.3311
H 0.6264 1.2930 -3.5402
C 1.5288 1.1525 -2.9634
C -1.0973 -0.2347 2.2877
N -2.6634 -1.0542 0.0160
H -1.2997 0.7666 4.1881
O -3.1128 -2.0874 0.4764
H 1.3499 -0.8076 0.7378
N 2.5127 1.8709 -3.3399
H 4.3023 2.2084 -2.9569
H -1.0573 1.0490 0.5769
C 0.5336 -0.9268 -1.9945
H -2.1485 0.8365 -1.7298
C -0.8413 0.9481 3.2167
H -1.2634 1.8678 2.8113
C 1.5413 0.2026 -1.7993
C -0.6336 0.0792 0.8502
C 1.3693 0.9919 -0.4872
H -1.5090 -1.3567 -2.2150
H 1.2574 0.6897 1.6199